# Heats of reaction, calculated (gas phase, 298.15 K, ±3 kJ/mol)

reaction	type	heat of reaction (kJ/mol)
NC(=O)c1cccc(C=CCO)c1 + ClCl ⇌ NC(=O)c1cccc(C=CC(O)Cl)c1 + Cl	chlorination of a saturated carbon	-138
NC(=O)c1cccc(C=CCO)c1 + ClCl ⇌ NC(=O)c1cccc(C=CCO)c1Cl + Cl	chlorination of the aromatic ring	-106
NC(=O)c1cccc(C=CCO)c1 + O ⇌ NC(=O)c1cccc(C(O)CCO)c1	addition of water to the C=C bond	-42
NC(=O)c1cccc(C=CCO)c1 + Br ⇌ NC(=O)c1cccc(CC(Br)CO)c1	addition of hydrogen bromide to the C=C bond	-72
NC(=O)c1cccc(C=CCO)c1 + O ⇌ N + O=C(O)c1cccc(C=CCO)c1	hydrolysis of the C(=O)-N bond	0
NC(=O)c1cccc(C=CCO)c1 + Br ⇌ NC(=O)c1cccc(C(Br)CCO)c1	addition of hydrogen bromide to the C=C bond	-66
NC(=O)c1cccc(C=CCO)c1 + O[N+](=O)[O-] ⇌ NC(=O)c1ccc([N+](=O)[O-])c(C=CCO)c1 + O	nitration of the aromatic ring with nitric acid	-110
NC(=O)c1cccc(C=CCO)c1 + O[N+](=O)[O-] ⇌ NC(=O)c1cc(C=CCO)cc([N+](=O)[O-])c1 + O	nitration of the aromatic ring with nitric acid	-125
C=C(C)CC(CO)c1ccc(F)cc1 + O ⇌ CC(C)(O)CC(CO)c1ccc(F)cc1	addition of water to the C=C bond	-52
C=C(C)CC(CO)c1ccc(F)cc1 + C ⇌ C=C(C)CCCO + Cc1ccc(F)cc1	exchange of groups with methane	17
C=C(C)CC(CO)c1ccc(F)cc1 + Cl ⇌ CC(CCl)CC(CO)c1ccc(F)cc1	addition of hydrogen chloride to the C=C bond	-52
C=C(C)CC(CO)c1ccc(F)cc1 + ClCl ⇌ C=C(C)CC(CO)c1ccc(F)cc1Cl + Cl	chlorination of the aromatic ring	-118
C=C(C)CC(CO)c1ccc(F)cc1 ⇌ C=C(C)CC(C=O)c1ccc(F)cc1 + [H][H]	loss of hydrogen from the alcohol	74
C=C(C)CC(CO)c1ccc(F)cc1 + ClCl ⇌ C=C(C)CC(CO)c1ccc(F)c(Cl)c1 + Cl	chlorination of the aromatic ring	-113
C=C(C)CC(CO)c1ccc(F)cc1 + ClCl ⇌ C=C(C)CC(c1ccc(F)cc1)C(O)Cl + Cl	chlorination of a saturated carbon	-142
C=C(C)CC(CO)c1ccc(F)cc1 + BrBr ⇌ CC(Br)(CBr)CC(CO)c1ccc(F)cc1	addition of bromine to the C=C bond	-121
NCc1ccc2cccc(F)c2c1 + ClCl ⇌ NCc1cc(Cl)c2cccc(F)c2c1 + Cl	chlorination of the aromatic ring	-122
NCc1ccc2cccc(F)c2c1 + O[N+](=O)[O-] ⇌ NCc1cc2c(F)cccc2cc1[N+](=O)[O-] + O	nitration of the aromatic ring with nitric acid	-117
NCc1ccc2cccc(F)c2c1 + C ⇌ CN + Cc1ccc2cccc(F)c2c1	exchange of groups with methane	17
NCc1ccc2cccc(F)c2c1 + ClCl ⇌ NCc1ccc2c(Cl)ccc(F)c2c1 + Cl	chlorination of the aromatic ring	-120
NCc1ccc2cccc(F)c2c1 + O[N+](=O)[O-] ⇌ NCc1ccc2cc([N+](=O)[O-])cc(F)c2c1 + O	nitration of the aromatic ring with nitric acid	-126
NCc1ccc2cccc(F)c2c1 + ClCl ⇌ NC(Cl)c1ccc2cccc(F)c2c1 + Cl	chlorination of a saturated carbon	-142
CSCN(C)C(=O)CC#N + C ⇌ CC#N + CSCN(C)C(C)=O	exchange of groups with methane	-5
CSCN(C)C(=O)CC#N + O ⇌ CSCN(C)C(=O)CC(N)=O	addition of water to the C≡N bond	-90
CSCN(C)C(=O)CC#N + ClCl ⇌ CN(CSCCl)C(=O)CC#N + Cl	chlorination of a saturated carbon	-113
CSCN(C)C(=O)CC#N + ClCl ⇌ CSC(Cl)N(C)C(=O)CC#N + Cl	chlorination of a saturated carbon	-115
CSCN(C)C(=O)CC#N + C ⇌ CCC#N + CSCN(C)C=O	exchange of groups with methane	13
CSCN(C)C(=O)CC#N + OO ⇌ CN(CS(C)=O)C(=O)CC#N + O	oxidation of the sulfur atom with hydrogen peroxide	-213
CSCN(C)C(=O)CC#N + O ⇌ CNCSC + N#CCC(=O)O	hydrolysis of the C(=O)-N bond	34
C=CCC1=CC(Cl)C1 + C ⇌ C=CC + CC1=CC(Cl)C1	exchange of groups with methane	7
C=CCC1=CC(Cl)C1 + Br ⇌ ClC1C=C(CCCBr)C1	addition of hydrogen bromide to the C=C bond	-75
C=CCC1=CC(Cl)C1 + C=CC=C ⇌ ClC1C=C(CC2CC=CCC2)C1	Diels-Alder reaction with 1,3-butadiene	-171
C=CCC1=CC(Cl)C1 + [H][H] ⇌ C=CCC1CC(Cl)C1	hydrogenation of the C=C bond	-133
C=CCC1=CC(Cl)C1 + BrBr ⇌ C=CCC1(Br)CC(Cl)C1Br	addition of bromine to the C=C bond	-137
C=CCC1=CC(Cl)C1 + O ⇌ OCCCC1=CC(Cl)C1	addition of water to the C=C bond	-37
C=CCC1=CC(Cl)C1 + Cl ⇌ C=CCC1CC(Cl)C1Cl	addition of hydrogen chloride to the C=C bond	-77
C=CCC1=CC(Cl)C1 + ClCl ⇌ C=CCC1=CC(Cl)(Cl)C1 + Cl	chlorination of a saturated carbon	-120
O=C(O)c1cscc1-c1ccccc1 + ClCl ⇌ O=C(O)c1cscc1-c1cccc(Cl)c1 + Cl	chlorination of the aromatic ring	-124
O=C(O)c1cscc1-c1ccccc1 + C ⇌ Cc1cscc1-c1ccccc1 + O=CO	exchange of groups with methane	32
O=C(O)c1cscc1-c1ccccc1 + CN ⇌ CNC(=O)c1cscc1-c1ccccc1 + O	condensation of the acid with methylamine	-34
O=C(O)c1cscc1-c1ccccc1 + CO ⇌ COC(=O)c1cscc1-c1ccccc1 + O	esterification with methanol	-20
O=C(O)c1cscc1-c1ccccc1 + O[N+](=O)[O-] ⇌ O=C(O)c1cscc1-c1cccc([N+](=O)[O-])c1 + O	nitration of the aromatic ring with nitric acid	-129
O=C(O)c1cscc1-c1ccccc1 + O[N+](=O)[O-] ⇌ O=C(O)c1cscc1-c1ccc([N+](=O)[O-])cc1 + O	nitration of the aromatic ring with nitric acid	-129
O=C(O)c1cscc1-c1ccccc1 ⇌ c1ccc(-c2ccsc2)cc1 + O=C=O	loss of carbon dioxide	-29
O=C(O)c1cscc1-c1ccccc1 + ClCl ⇌ O=C(O)c1cscc1-c1ccccc1Cl + Cl	chlorination of the aromatic ring	-124